Acidities of N#CCC1=CC1 (calculated, gas phase, 298.15 K, machine-learned potential, ±0.018 eV):

{"ion_formed": "N#C[CH-]C1=CC1", "atom": "C", "deprotonation_enthalpy_ev": 15.096}